Vibrations (computed, isolated molecules, harmonic):

**C=CO[C@@H](/C=C/[Si](C)(C)C)C(=O)O, C9H16O3Si**

Frequencies (harmonic, cm-1): 20, 44, 53, 82, 84, 109, 149, 152, 169, 174, 182, 189, 197, 207, 229, 269, 301, 315, 358, 468, 554, 573, 624, 659, 666, 677, 700, 702, 706, 717, 742, 765, 796, 816, 855, 864, 868, 887, 941, 954, 981, 1010, 1022, 1103, 1217, 1237, 1244, 1287, 1288, 1289, 1296, 1324, 1357, 1364, 1396, 1445, 1458, 1460, 1461, 1470, 1470, 1478, 1663, 1687, 1848, 3027, 3028, 3028, 3038, 3109, 3110, 3111, 3113, 3114, 3115, 3119, 3163, 3181, 3217, 3277, 3721
Zero-point energy: 147.5 kcal/mol
Entropy at 298.15 K (vibrations below 60 cm^-1 counted as 60): 550.9 J/(mol K)
Rotational constants (GHz): 0.918, 0.390, 0.322

**C=CO[C@@H](/C=C\[Si](C)(C)C)C(=O)O, C9H16O3Si**

Frequencies (harmonic, cm-1): 32, 37, 65, 69, 106, 112, 140, 150, 154, 164, 172, 194, 204, 219, 236, 257, 294, 339, 423, 484, 521, 583, 604, 620, 656, 680, 686, 704, 708, 715, 718, 775, 784, 788, 850, 866, 868, 880, 915, 975, 993, 1018, 1048, 1090, 1194, 1230, 1245, 1290, 1294, 1302, 1312, 1341, 1358, 1385, 1402, 1453, 1457, 1459, 1460, 1469, 1471, 1477, 1655, 1678, 1812, 3026, 3027, 3028, 3087, 3107, 3108, 3109, 3111, 3112, 3115, 3119, 3153, 3179, 3215, 3272, 3766
Zero-point energy: 147.5 kcal/mol
Entropy at 298.15 K (vibrations below 60 cm^-1 counted as 60): 548.6 J/(mol K)
Rotational constants (GHz): 1.095, 0.414, 0.384

**CC(C)(C)[C@@H]1CC[C@H](CO)C1=O, C10H18O2**

Frequencies (harmonic, cm-1): 32, 76, 130, 149, 190, 218, 233, 253, 263, 288, 312, 319, 330, 372, 399, 416, 473, 500, 524, 567, 638, 660, 778, 812, 849, 916, 936, 951, 952, 963, 980, 1005, 1026, 1042, 1052, 1074, 1105, 1112, 1144, 1186, 1208, 1213, 1244, 1265, 1284, 1294, 1313, 1320, 1332, 1349, 1365, 1377, 1401, 1402, 1429, 1454, 1486, 1493, 1498, 1500, 1509, 1515, 1516, 1524, 1530, 1766, 2976, 2981, 3024, 3028, 3033, 3051, 3052, 3081, 3091, 3094, 3099, 3100, 3102, 3109, 3119, 3123, 3142, 3750
Zero-point energy: 168.4 kcal/mol
Entropy at 298.15 K (vibrations below 60 cm^-1 counted as 60): 458.2 J/(mol K)
Rotational constants (GHz): 1.517, 0.670, 0.569